Computed geometry (isolated molecules, Å, at the energy minimum)

19
C6H10ClNO
C -0.6083 0.2146 -1.2317
O -1.6303 -2.2397 -0.2389
H 0.3065 -0.5139 1.8417
H 0.7799 -1.3572 -1.7346
C 0.9232 0.1582 1.2358
H -1.7585 0.3494 0.5823
N 1.3992 -0.5757 0.0727
C -1.0886 0.9829 -0.0049
H -0.0631 0.8876 -1.8938
H -1.6496 1.8682 -0.2994
H 1.7795 0.4510 1.8399
C -0.4326 -2.0991 -0.2109
H 0.2241 -2.8367 0.2834
C 0.0686 1.3725 0.8987
H -0.2846 1.8544 1.8073
C 0.3140 -0.9356 -0.8376
H 2.0799 -0.0106 -0.4177
Cl 1.1045 2.6073 0.0878
H -1.4638 -0.1776 -1.7800

Structure: O=C[C@H]1CC[C@H](Cl)CN1

19
C6H10ClNO
C 0.3624 0.1358 1.5493
H 0.7714 -0.6626 -3.0529
C 0.5798 -0.4756 -0.8591
Cl -1.4331 2.1170 1.0216
H 1.1833 1.3932 -0.0044
C 1.1798 0.3391 0.2778
H 0.4731 -0.8979 1.8924
C -1.6200 -0.4299 0.1112
H -1.7023 0.1199 2.1996
N -0.8383 -0.2165 -1.0967
H 0.6580 -1.5451 -0.6156
O 2.4283 0.1655 -2.2558
C -1.1224 0.3656 1.3130
H -0.9548 0.7512 -1.3812
H -2.6624 -0.1932 -0.0918
H 0.7173 0.7831 2.3496
H -1.5603 -1.4915 0.3691
H 2.2173 0.0496 0.4386
C 1.3229 -0.3077 -2.1648

Structure: O=C[C@H]1CC[C@@H](Cl)CN1

24
C12H10O2
C 0.3338 -0.3885 -1.6660
C 1.6071 -2.8862 0.8421
C -0.5786 -1.1864 0.5560
H 2.4564 -3.5448 0.9552
H 2.2499 -2.0997 -1.0585
C -0.1237 3.4580 0.4211
C 0.6231 -2.8424 1.8270
H -1.4253 -0.5221 0.4640
H 0.7083 -3.4675 2.7046
C 0.4041 -1.2284 -0.4341
C -0.8215 0.5882 -1.8265
H 1.2581 2.6613 -1.1768
C -0.4677 -1.9937 1.6828
O 1.1915 -0.4575 -2.5222
O -1.7159 1.9585 -0.0238
C -0.6788 1.7303 -0.8801
H -2.0806 3.3247 1.4888
C 1.4984 -2.0832 -0.2825
H -1.2308 -1.9564 2.4468
C 0.3214 2.6175 -0.6494
H -0.8014 0.9306 -2.8589
H 0.4041 4.2782 0.8735
C -1.3574 3.0147 0.7584
H -1.7746 0.0949 -1.6412

Structure: O=C(Cc1ccco1)c1ccccc1

17
C7H8O2
H -3.5743 -1.2021 1.0662
H -2.6610 -2.7344 0.9666
C 1.5869 0.7155 -0.7319
C 1.2679 -0.0831 0.1169
C 1.5044 2.8959 -1.8027
H 1.8295 3.5680 -2.5823
H 0.7936 -0.5500 2.1080
C 0.8815 -1.0446 1.1431
H 2.6961 1.3000 -2.4707
C -2.6989 -1.6933 0.6575
H 1.6087 -1.8485 1.2064
H -2.7397 -1.6695 -0.4301
H 0.7877 3.2578 -1.0804
O -0.3592 -1.6935 0.8240
O -1.4359 0.1061 1.6398
C 1.9791 1.6468 -1.7382
C -1.4663 -0.9711 1.1079

Structure: C=CC#CCOC(C)=O